Calculated geometry (gas phase, Å, at the energy minimum)

26
C12H12O2
H 1.69 -1.01 -1.74
H 0.06 0.80 -1.89
C -0.23 0.06 1.73
H 1.51 0.69 4.56
H -0.28 0.59 -4.19
H -0.77 1.25 5.35
H -1.79 -1.58 -2.03
C 0.66 0.60 3.89
H -1.59 -1.64 0.41
C -1.70 0.81 3.47
H -2.34 0.32 1.47
C 1.99 -0.07 -3.60
C -1.05 -0.98 -1.54
C 2.60 0.62 -4.38
C -1.51 0.38 2.16
H 1.85 -0.08 2.22
C 1.17 -0.86 -2.68
C -0.62 0.92 4.34
C -0.95 -1.03 -0.21
C -0.16 -0.14 -2.40
H 3.16 1.21 -5.06
H 0.96 -1.83 -3.12
O 0.04 -0.35 0.45
C 0.86 0.17 2.59
H -2.69 1.06 3.80
O -0.87 0.11 -3.60

Structure: C#CC[C@@H](O)/C=C\Oc1ccccc1

22
C10H10OS
C 2.83 -1.73 1.03
C -2.38 2.55 -0.65
H 2.22 -0.20 2.32
C -1.32 1.61 -0.66
H 1.13 -1.59 2.26
H 0.63 -2.14 -0.42
C -3.61 1.97 -0.78
H -0.28 1.87 -0.62
H 2.39 0.17 -0.61
C 3.69 -2.35 0.46
O 1.73 0.70 -0.14
H -4.58 2.44 -0.81
H -2.24 3.62 -0.57
H 4.45 -2.92 -0.02
S -3.48 0.27 -0.91
C 0.92 -0.21 0.61
C -1.01 -0.93 -0.84
H 0.21 0.42 1.14
H -1.47 -1.74 -1.41
C -1.76 0.31 -0.78
C 0.17 -1.18 -0.26
C 1.77 -0.94 1.66

Structure: C#CC[C@@H](O)/C=C\c1cccs1

18
C7H10O
H -0.80 -2.65 -0.43
H 1.86 -1.17 -0.67
C 0.10 -0.08 -0.19
H 0.76 -3.40 -0.82
C -1.32 2.16 0.98
H 1.84 0.83 0.53
C 0.75 0.88 0.45
H 0.38 2.06 2.19
H -0.98 -0.04 -0.28
C 0.13 2.08 1.12
O 0.51 -1.27 -2.24
H 0.50 -2.65 0.77
H 0.71 -0.40 -2.59
H -3.57 2.28 0.74
C 0.78 -1.25 -0.84
C 0.28 -2.57 -0.29
H 0.58 2.99 0.72
C -2.52 2.22 0.85

Structure: C#CC/C=C/[C@@H](C)O

22
C9H12O
C 0.06 -1.37 -0.04
C -0.65 -0.10 0.34
C 1.55 -1.14 -0.21
H -0.04 -2.68 -1.46
H 1.62 0.86 -0.98
H -3.42 1.51 0.09
C -2.35 1.72 -0.01
C 1.96 -0.14 -1.25
C -1.63 0.45 -0.37
O -0.52 -1.87 -1.24
H 3.49 -1.67 0.43
H 3.04 -0.12 -1.37
H -0.30 0.37 1.25
H 1.50 -0.38 -2.21
H -0.08 -2.09 0.77
H 2.09 -2.52 1.28
H -2.26 2.43 -0.83
H -1.14 3.35 3.12
H -1.97 -0.04 -1.28
C -1.88 2.36 1.22
C -1.48 2.88 2.23
C 2.42 -1.81 0.54

Structure: C#CC/C=C/[C@@H](O)C(=C)C

19
C7H9NO2
H 1.50 -0.33 0.92
O 1.17 0.71 -2.72
C 0.76 0.88 -1.39
H 1.59 1.28 -0.78
O -0.59 2.60 -2.34
H -0.45 -2.65 0.34
H 0.74 1.43 -3.21
C -0.40 -1.87 2.28
H -0.43 -0.97 -1.38
H -0.86 1.41 0.56
C -0.94 -1.60 3.33
H -1.73 2.75 -0.11
H 1.08 -2.84 1.18
N -0.98 2.09 -0.17
C 0.25 -2.15 1.01
C -0.35 1.94 -1.35
C 0.31 -0.42 -0.80
C 0.75 -0.89 0.36
H -1.41 -1.38 4.26

Structure: C#CC/C=C/[C@@H](O)C(N)=O